Reaction thermochemistry (computed, isolated molecules, 298.15 K, from a machine-learned potential, ±0.03 eV)

| reaction | reaction enthalpy (eV) | Gibbs energy of reaction (eV) |
| --- | --- | --- |
| C=CCCC(C=C)C1CC1 + [H][H] (hydrogen) → C=CCCC(C=C)C(C)C | -1.572 | -1.222 |
| C=CCCC(C=C)C1CC1 + [H][H] (hydrogen) → C=CCCC(C=C)CCC | -1.506 | -1.196 |
| C=CCCC(C=C)C1CC1 + Br (hydrogen bromide) → C=CC(CCCCBr)C1CC1 | -0.716 | -0.271 |
| C=CCCC(C=C)C1CC1 + Br (hydrogen bromide) → C=CC(CCC(C)Br)C1CC1 | -0.852 | -0.379 |
| C=CCCC(C=C)C1CC1 + C (methane) → C=CC(C)C1CC1 + C=CCC (1-butene) | 0.156 | 0.068 |
| C=CCCC(C=C)C1CC1 + BrBr (bromine) → C=CC(CCC(Br)CBr)C1CC1 | -1.251 | -0.726 |
| C=CCCC(C=C)C1CC1 + C=CC=C (1,3-butadiene) → C=CCCC(C1CC=CCC1)C1CC1 | -1.637 | -0.966 |
| C=CCCC(C=C)C1CC1 + ClCl (chlorine) → C=CCCC(C=C)C1CC1Cl + Cl (hydrogen chloride) | -1.203 | -1.179 |
| CC(=O)Oc1cccc(S)n1 + O (water) → CC(=O)O (acetic acid) + Oc1cccc(S)n1 | -0.313 | -0.358 |
| CC(=O)Oc1cccc(S)n1 + ClCl (chlorine) → O=C(CCl)Oc1cccc(S)n1 + Cl (hydrogen chloride) | -0.980 | -0.942 |
| CC(=O)Oc1cccc(S)n1 + C (methane) → CC (ethane) + O=COc1cccc(S)n1 | 0.433 | 0.413 |
| CC(=O)Oc1cccc(S)n1 + ClCl (chlorine) → CC(=O)Oc1nc(S)ccc1Cl + Cl (hydrogen chloride) | -1.174 | -1.148 |
| CC(=O)Oc1cccc(S)n1 + O[N+](=O)[O-] (nitric acid) → CC(=O)Oc1cc([N+](=O)[O-])cc(S)n1 + O (water) | -1.165 | -1.099 |
| CC(=O)Oc1cccc(S)n1 + O[N+](=O)[O-] (nitric acid) → CC(=O)Oc1nc(S)ccc1[N+](=O)[O-] + O (water) | -1.098 | -1.007 |
| CC(=O)Oc1cccc(S)n1 + ClCl (chlorine) → CC(=O)Oc1cc(Cl)cc(S)n1 + Cl (hydrogen chloride) | -1.239 | -1.215 |
| NC(O)(COc1ccccc1)C(F)F + O[N+](=O)[O-] (nitric acid) → NC(O)(COc1ccc([N+](=O)[O-])cc1)C(F)F + O (water) | -1.326 | -1.260 |
| NC(O)(COc1ccccc1)C(F)F + ClCl (chlorine) → NC(O)(COc1ccccc1Cl)C(F)F + Cl (hydrogen chloride) | -1.192 | -1.169 |
| NC(O)(COc1ccccc1)C(F)F + ClCl (chlorine) → NC(O)(COc1ccc(Cl)cc1)C(F)F + Cl (hydrogen chloride) | -1.210 | -1.193 |
| NC(O)(COc1ccccc1)C(F)F → NC(COc1ccccc1)=C(F)F + O (water) | 0.912 | 0.403 |
| NC(O)(COc1ccccc1)C(F)F + C (methane) → CC(N)(O)COc1ccccc1 + FCF | 0.198 | 0.108 |
| NC(O)(COc1ccccc1)C(F)F → NC(=COc1ccccc1)C(F)F + O (water) | 0.521 | 0.000 |
| NC(O)(COc1ccccc1)C(F)F + ClCl (chlorine) → NC(O)(C(F)F)C(Cl)Oc1ccccc1 + Cl (hydrogen chloride) | -1.259 | -1.237 |
| NC(O)(COc1ccccc1)C(F)F + ClCl (chlorine) → NC(O)(COc1ccccc1)C(F)(F)Cl + Cl (hydrogen chloride) | -1.224 | -1.175 |